Geometry (calculated, gas phase, Å, at the energy minimum)

30
C11H12N6O
N 3.393 1.676 2.835
H -1.777 -3.341 1.678
N 1.380 -1.047 3.594
C 3.852 3.256 1.357
H 4.891 3.021 3.198
C 2.612 1.619 1.769
H -3.710 -0.713 -2.017
H 1.013 1.414 -0.234
N -0.581 -1.280 0.893
H -2.114 0.725 -3.323
H -2.134 -3.890 0.033
C 1.565 0.606 1.615
H -3.444 -2.404 -1.634
H -2.583 -1.672 -2.974
C 0.816 0.641 0.493
C -2.231 -3.060 0.732
H 4.347 4.107 0.925
C -2.950 -1.493 -1.965
C -1.559 -1.839 0.209
O -0.699 0.929 -1.813
C -1.855 -1.146 -1.005
C -0.957 -0.109 -1.002
N 2.859 2.578 0.826
N -0.201 -0.209 0.139
H -0.604 -0.195 -3.552
N 4.182 2.734 2.548
C -1.035 0.736 -3.184
H -0.607 1.578 -3.716
C 1.424 -0.335 2.682
H -3.295 -2.883 0.893

Structure: COc1c(C)c(C)nn1/C=C(\C#N)c1nc[nH]n1

24
C8H14O2
H 0.643 -2.940 1.151
C -0.472 1.104 1.746
H -1.304 -1.623 1.687
C 0.650 0.757 -0.065
H 0.126 2.893 0.482
C -0.306 0.886 -1.210
H -1.298 1.257 -0.968
H 1.000 -0.479 1.666
H -0.652 -3.363 0.033
H 1.427 2.154 1.434
H -1.498 -1.081 0.032
C -0.750 -1.348 0.785
C 0.133 -0.154 1.086
H 1.229 1.112 -2.765
H 1.645 0.527 -0.441
H -1.508 1.252 1.438
C 0.039 -2.565 0.324
H -0.415 1.185 2.830
C 0.162 1.087 -2.580
O 0.952 -2.283 -0.719
H 0.503 -1.747 -1.384
C 0.499 1.959 0.902
O -0.341 -0.191 -2.166
H -0.462 1.600 -3.299

Structure: OCC[C@@H]1CC[C@@H]1[C@H]1CO1

24
C8H14O2
C -1.452 -1.559 1.965
C 1.433 0.198 -1.327
H -0.355 2.923 -1.139
C -0.362 0.374 0.632
C -0.856 1.832 0.782
H 2.405 -1.574 -2.041
C 1.531 -1.317 -1.442
H 2.242 0.536 -0.674
C 0.111 0.727 -0.806
H 0.835 -2.096 0.200
H -1.914 1.913 0.529
O 1.706 -1.951 -0.189
C 0.042 2.220 -0.410
H 1.018 2.570 -0.074
C -1.398 -0.688 0.792
H -0.700 -1.442 2.735
H -0.693 0.489 -1.510
H 0.495 0.169 1.276
H -2.393 -1.995 2.274
H 0.652 -1.716 -1.959
H -2.323 -0.520 0.249
O -0.955 -2.056 0.715
H -0.684 2.325 1.736
H 1.613 0.637 -2.313

Structure: OCC[C@@H]1CC[C@H]1[C@@H]1CO1